Calculated positions (Å), molecules relaxed and distorted. Atoms in the order of the SMILES, hydrogens last

# CSCC(=O)N(C)CCCl

11.945 eV higher:
22
positions
C 3.078 0.881 -0.925
S 2.676 0.258 1.004
C 1.116 1.265 1.039
C 0.074 0.676 -0.064
O -0.134 1.079 -1.267
N -0.519 -0.676 0.234
C -0.349 -1.136 1.471
C -1.402 -1.187 -0.687
C -2.692 -0.164 -0.835
Cl -3.697 -0.536 0.807
H 2.363 0.227 -1.550
H 4.227 0.441 -0.957
H 3.106 1.622 -0.922
H 0.604 1.299 1.732
H 1.049 2.169 0.508
H 0.722 -1.144 1.773
H -0.821 -2.161 1.394
H -0.867 -0.610 2.274
H -1.096 -0.912 -1.639
H -1.602 -1.992 -0.460
H -2.502 0.746 -0.962
H -3.494 -0.819 -1.653

Relaxed:
22
positions
C 3.127 0.800 -0.865
S 2.667 0.486 0.848
C 1.044 1.286 0.869
C 0.094 0.659 -0.127
O -0.077 1.177 -1.225
N -0.525 -0.497 0.222
C -0.393 -1.101 1.538
C -1.431 -1.074 -0.753
C -2.759 -0.351 -0.838
Cl -3.648 -0.448 0.713
H 2.436 0.322 -1.553
H 4.123 0.383 -0.996
H 3.153 1.869 -1.061
H 0.686 1.214 1.895
H 1.150 2.334 0.599
H 0.654 -1.155 1.828
H -0.784 -2.114 1.490
H -0.963 -0.560 2.294
H -0.965 -1.015 -1.736
H -1.589 -2.119 -0.495
H -2.607 0.701 -1.057
H -3.395 -0.799 -1.595

# CC(C)(C)C[C@@H](N)c1ccc([N+](=O)[O-])cc1

2.422 eV higher:
34
positions
C -0.227 2.678 0.477
C -1.178 1.708 -0.039
C -0.729 1.132 -1.404
C -2.589 2.396 -0.315
C -1.459 0.608 0.967
C -0.237 -0.097 1.571
N -0.817 -1.016 2.656
C 0.566 -0.929 0.701
C 1.946 -0.631 0.353
C 2.647 -1.306 -0.518
C 2.070 -2.408 -1.177
N 2.694 -3.139 -2.123
O 4.031 -2.891 -2.346
O 2.263 -4.150 -2.767
C 0.764 -2.760 -0.934
C 0.011 -2.051 0.023
H -0.089 3.559 -0.239
H 0.833 2.357 0.516
H -0.515 3.105 1.364
H -0.771 1.952 -2.176
H 0.237 0.786 -1.337
H -1.452 0.466 -1.836
H -2.432 3.232 -1.121
H -3.293 1.727 -0.677
H -2.940 2.879 0.527
H -2.091 -0.172 0.506
H -2.060 1.026 1.794
H 0.409 0.696 2.012
H 0.028 -1.379 3.066
H -1.324 -0.491 3.277
H 2.347 0.312 0.914
H 3.716 -1.107 -0.760
H 0.343 -3.610 -1.450
H -1.022 -2.235 0.245

Relaxed:
34
positions
C -0.195 2.743 0.445
C -1.193 1.709 -0.073
C -0.712 1.158 -1.417
C -2.540 2.398 -0.301
C -1.434 0.598 0.961
C -0.233 -0.100 1.607
N -0.768 -1.003 2.633
C 0.582 -0.924 0.640
C 1.907 -0.593 0.362
C 2.651 -1.325 -0.554
C 2.044 -2.400 -1.182
N 2.813 -3.175 -2.162
O 3.970 -2.841 -2.367
O 2.249 -4.107 -2.717
C 0.734 -2.774 -0.909
C 0.011 -2.031 0.010
H -0.142 3.589 -0.243
H 0.809 2.328 0.533
H -0.495 3.123 1.423
H -0.671 1.963 -2.153
H 0.279 0.715 -1.351
H -1.398 0.396 -1.790
H -2.448 3.179 -1.058
H -3.288 1.682 -0.645
H -2.907 2.857 0.618
H -2.073 -0.172 0.520
H -2.008 1.036 1.785
H 0.429 0.663 2.031
H -0.013 -1.459 3.129
H -1.299 -0.476 3.314
H 2.360 0.254 0.861
H 3.674 -1.079 -0.788
H 0.309 -3.627 -1.415
H -1.004 -2.309 0.251

# COC[C@@H](O)/C=C\C1CC1

Relaxed:
24
positions
C 2.178 -2.359 -0.533
O 0.965 -2.618 -1.210
C -0.097 -1.790 -0.766
C -0.025 -0.405 -1.401
O 0.057 -0.541 -2.809
C -1.254 0.379 -1.071
C -1.410 1.170 -0.005
C -0.399 1.458 1.026
C -0.415 2.812 1.694
C -0.854 1.604 2.460
H 2.546 -1.348 -0.722
H 2.055 -2.494 0.545
H 2.907 -3.075 -0.903
H -1.018 -2.276 -1.084
H -0.095 -1.705 0.325
H 0.864 0.116 -1.033
H 0.620 -1.305 -2.973
H -2.078 0.239 -1.760
H -2.369 1.657 0.135
H 0.575 1.012 0.888
H -1.174 3.507 1.369
H 0.536 3.255 1.944
H -1.909 1.483 2.653
H -0.203 1.224 3.233

0.333 eV higher:
24
positions
C 2.178 -2.359 -0.533
O 0.965 -2.618 -1.210
C -0.097 -1.790 -0.766
C -0.025 -0.405 -1.401
O 0.057 -0.541 -2.809
C -1.254 0.379 -1.071
C -1.410 1.170 -0.005
C -0.399 1.458 1.026
C -0.415 2.812 1.694
C -0.919 1.642 2.384
H 2.546 -1.348 -0.722
H 2.055 -2.494 0.545
H 2.907 -3.075 -0.903
H -1.018 -2.276 -1.084
H -0.095 -1.705 0.325
H 0.864 0.116 -1.033
H 0.620 -1.305 -2.973
H -2.078 0.239 -1.760
H -2.369 1.657 0.135
H 0.575 1.012 0.888
H -1.174 3.507 1.369
H 0.536 3.255 1.944
H -1.909 1.483 2.653
H -0.203 1.224 3.233

# CC(=O)OC[C@@H](C=O)N(C)C

0.370 eV higher:
24
positions
C -0.140 -2.814 1.727
C -0.900 -1.764 0.974
O -1.769 -1.974 0.167
O -0.472 -0.531 1.301
C -1.137 0.552 0.631
C -0.659 0.715 -0.807
C -1.354 1.908 -1.437
O -2.242 2.536 -0.915
N 0.766 0.872 -1.036
C 1.529 -0.364 -1.062
C 1.389 1.864 -0.180
H 0.900 -2.805 1.403
H -0.157 -2.596 2.792
H -0.579 -3.785 1.530
H -0.908 1.432 1.225
H -2.212 0.388 0.643
H -0.987 -0.158 -1.379
H -0.961 2.175 -2.434
H 1.699 -0.786 -0.064
H 1.071 -1.014 -1.597
H 2.500 -0.170 -1.517
H 1.484 1.533 0.863
H 0.813 2.789 -0.197
H 2.387 2.084 -0.558

Relaxed:
24
positions
C -0.140 -2.814 1.727
C -0.900 -1.764 0.974
O -1.769 -1.974 0.167
O -0.472 -0.531 1.301
C -1.137 0.552 0.631
C -0.659 0.715 -0.807
C -1.354 1.908 -1.437
O -2.242 2.536 -0.915
N 0.766 0.872 -1.036
C 1.529 -0.364 -1.062
C 1.389 1.864 -0.180
H 0.900 -2.805 1.403
H -0.157 -2.596 2.792
H -0.579 -3.785 1.530
H -0.908 1.432 1.225
H -2.212 0.388 0.643
H -0.987 -0.158 -1.379
H -0.961 2.175 -2.434
H 1.699 -0.786 -0.064
H 1.009 -1.102 -1.670
H 2.500 -0.170 -1.517
H 1.484 1.533 0.863
H 0.813 2.789 -0.197
H 2.387 2.084 -0.558

# C#CC[C@@H]1CC[C@H]1CC=C

Relaxed:
24
positions
C -0.937 -0.945 -3.430
C -1.491 -0.843 -2.364
C -2.129 -0.722 -1.054
C -1.130 -0.796 0.089
C -1.635 -0.496 1.516
C -0.300 0.233 1.786
C -0.103 0.347 0.258
C 1.295 0.168 -0.309
C 2.200 1.293 0.083
C 3.284 1.160 0.846
H -0.458 -1.036 -4.372
H -2.879 -1.509 -0.946
H -2.661 0.232 -1.003
H -0.606 -1.754 0.063
H -2.471 0.205 1.490
H -1.897 -1.339 2.151
H 0.442 -0.439 2.218
H -0.327 1.150 2.369
H -0.541 1.281 -0.105
H 1.227 0.101 -1.398
H 1.710 -0.776 0.052
H 1.923 2.282 -0.271
H 3.590 0.190 1.217
H 3.896 2.010 1.112

0.481 eV higher:
24
positions
C -0.958 -0.955 -3.427
C -1.484 -0.840 -2.403
C -2.121 -0.705 -1.039
C -1.123 -0.791 0.110
C -1.631 -0.487 1.506
C -0.318 0.225 1.786
C -0.149 0.379 0.221
C 1.278 0.179 -0.308
C 2.200 1.324 0.074
C 3.272 1.131 0.828
H -0.468 -1.024 -4.360
H -2.878 -1.480 -0.954
H -2.657 0.205 -1.005
H -0.617 -1.743 0.078
H -2.472 0.220 1.510
H -1.892 -1.348 2.147
H 0.435 -0.451 2.185
H -0.309 1.137 2.368
H -0.547 1.290 -0.117
H 1.225 0.105 -1.394
H 1.690 -0.776 0.064
H 1.895 2.281 -0.240
H 3.573 0.203 1.182
H 3.919 2.035 1.120

# NC[C@@H](CB(O)O)N=O

0.298 eV higher:
18
positions
N 2.608 -1.452 0.329
C 1.134 -1.411 0.440
C 0.428 -0.109 -0.024
C -1.060 -0.198 -0.014
B -1.805 1.089 -0.472
O -3.159 1.338 -0.259
O -1.130 1.982 -1.279
N 0.890 0.987 0.913
O 1.836 1.545 0.535
H 2.896 -1.296 -0.584
H 2.995 -0.736 0.943
H 0.853 -1.555 1.494
H 0.681 -2.231 -0.128
H 0.817 0.153 -1.066
H -1.351 -0.490 1.018
H -1.399 -1.056 -0.617
H -3.534 0.669 0.311
H -1.684 2.702 -1.549

Relaxed:
18
positions
N 2.576 -1.446 0.358
C 1.132 -1.395 0.452
C 0.453 -0.107 -0.050
C -1.064 -0.211 -0.002
B -1.821 1.079 -0.506
O -3.136 1.335 -0.241
O -1.139 1.970 -1.272
N 0.870 0.959 0.888
O 1.849 1.569 0.525
H 2.878 -1.265 -0.590
H 3.004 -0.735 0.936
H 0.843 -1.556 1.493
H 0.712 -2.220 -0.123
H 0.822 0.147 -1.046
H -1.372 -0.461 1.017
H -1.374 -1.057 -0.625
H -3.549 0.679 0.320
H -1.684 2.716 -1.535